## Computed isomers (gas phase, 298.15 K)

### C11H15NO2 (±3 kJ/mol)

| isomer | ΔH relative to the lowest isomer listed (kJ/mol) |
| --- | --- |
| CN(CCc1ccccc1)C(=O)CO | 13 |
| CN(C)c1cccc(C(=O)CCO)c1 | 72 |
| C=C[C@H](O/C=C\c1ccco1)N(C)C | 271 |
| CC(=O)OCNCCc1ccccc1 | 0 |
| CCCNC(=O)COc1ccccc1 | 15 |
| O[C@H]1CN(Cc2ccccc2)CCO1 | 80 |

### C11H13NO2S (±3 kJ/mol)

| isomer | ΔH relative to the lowest isomer listed (kJ/mol) |
| --- | --- |
| Cc1ccc([C@H](C#N)CS(C)(=O)=O)cc1 | 52 |
| O=C[C@H](Cc1ccccc1)C(=O)NCS | 0 |
| C=C(C)CSCc1ccc([N+](=O)[O-])cc1 | 309 |
| Cc1ccc(C[C@H](C#N)S(C)(=O)=O)cc1 | 59 |
| C#CCNS(=O)(=O)CCc1ccccc1 | 211 |
| C#CCS(=O)(=O)NCCc1ccccc1 | 206 |
| C[S@](=O)[C@@H](CO)Cc1ccc(C#N)cc1 | 103 |
| O=[N+]([O-])c1ccc(CSCC2CC2)cc1 | 354 |

### C15H16N4O2S (±4 kJ/mol)

| isomer | ΔH relative to the lowest isomer listed (kJ/mol) |
| --- | --- |
| Cc1cccc(NC(=O)[C@]2(NC(=O)c3ncc[nH]3)CCS2)c1 | 0 |
| CSc1cc(C)nc(O)c1NC(=O)[C@H]1CCc2ccnnc21 | 77 |
| O=C(Cc1nn[nH]n1)c1cccc(C(=O)[C@H]2CCCSC2)c1 | 175 |
| COC(=O)C[C@H](c1cccnc1)c1csc(/N=C/[C@@H]2CN2)n1 | 216 |
| CC(=O)Nc1csc(CC(=O)[C@H]2CNc3cnncc3C2)c1 | 117 |
| CC(C)c1nnc(Sc2ccc(NCc3ncco3)cc2)o1 | 198 |

### C6H7ClO (±0.8 kJ/mol)

| isomer | ΔH relative to the lowest isomer listed (kJ/mol) |
| --- | --- |
| O=C/C(=C\Cl)C1CC1 | 3 |
| O=C/C(=C/Cl)C1CC1 | 0 |

### C3H7N (±0.6 kJ/mol)

| isomer | ΔH relative to the lowest isomer listed (kJ/mol) |
| --- | --- |
| C/C=N/C | 0 |
| C/C=N\C | 16 |

### C11H13NO3 (±1 kJ/mol)

| isomer | ΔH relative to the lowest isomer listed (kJ/mol) |
| --- | --- |
| COC(=O)C/C(=N/O)c1ccc(C)cc1 | 9 |
| COC(=O)C/C(=N\O)c1ccc(C)cc1 | 0 |

### C15H17N3O2S2 (±4 kJ/mol)

| isomer | ΔH relative to the lowest isomer listed (kJ/mol) |
| --- | --- |
| O=C(N[C@H]1CC[C@H]2CCCS[C@@H]2S1)c1cc2oncc2cn1 | 0 |
| CN(CO)c1c(C(=O)c2cc3c(s2)SCC3)[nH]c2c1NCC2 | 76 |
| CSCc1ncsc1C(=O)N[C@H]1[C@H](N)[C@H]1Oc1ccccc1 | 53 |

### C14H16N4O2 (±1.3 kJ/mol)

| isomer | ΔH relative to the lowest isomer listed (kJ/mol) |
| --- | --- |
| CO/C(=N\c1ccc([C@H](C)OC)cc1)c1cncnn1 | 16 |
| CO/C(=N/c1ccc([C@H](C)OC)cc1)c1cncnn1 | 0 |